## Tautomeric equilibria (computed, isolated molecules, 298.15 K, ±0.5 kcal/mol)

tautomer A	tautomer B	ΔH (A to B) (kcal/mol)	ΔG (A to B) (kcal/mol)	B at equilibrium (%)
C#CC(=N)C(O)OCS(C)(=O)=O	C#CC(N)C(=O)OCS(C)(=O)=O	-15.0	-15.3	>99
C#CC(N)=C(O)OCS(C)(=O)=O	C#CC(N)C(=O)OCS(C)(=O)=O	-16.0	-15.9	>99
C#CC(N)=C(O)OCSC	C#CC(N)C(=O)OCSC	-15.7	-15.7	>99
C#CC(=N)C(O)OCSC	C#CC(N)C(=O)OCSC	-16.9	-16.6	>99
C#CC(N)=C(O)OC[N+](=O)[O-]	C#CC(N)C(=O)OC[N+](=O)[O-]	-15.7	-16.1	>99
C#CC(N)=C(O)OC=[N+]([O-])O	C#CC(N)C(=O)OC[N+](=O)[O-]	-30.8	-31.0	>99
C#CC(=N)C(O)OC[N+](=O)[O-]	C#CC(N)C(=O)OC[N+](=O)[O-]	-13.4	-13.8	>99
C#CC(=N)C(O)OC=[N+]([O-])O	C#CC(N)C(=O)OC[N+](=O)[O-]	-28.4	-28.8	>99